## Electron affinities of radicals (computed, isolated molecules, 298.15 K, ±2 kJ/mol)

radical,anion,electron affinity (kJ/mol)
[CH2]S(=O)(=O)CNC(=O)OC[N+](=O)[O-],[CH2-]S(=O)(=O)CNC(=O)OC[N+](=O)[O-],269.5
CS(=O)(=O)[CH]NC(=O)OC[N+](=O)[O-],CS(=O)(=O)[CH-]NC(=O)OC[N+](=O)[O-],227.0
CS(=O)(=O)C[N]C(=O)OC[N+](=O)[O-],CS(=O)(=O)C[N-]C(=O)OC[N+](=O)[O-],403.1
[CH2]C(=O)NC=CC=[N+]=[N-],[CH2-]C(=O)NC=CC=[N+]=[N-],199.5
CC(=O)[N]C=CC=[N+]=[N-],CC(=O)[N-]C=CC=[N+]=[N-],217.5
CCC(=NC)B([O])O,CCC(=NC)B([O-])O,288.6
CCC1CCC(N(C)C)CC1CC[O],CCC1CCC(N(C)C)CC1CC[O-],193.8
[CH2]C(=O)Oc1ccc(N)o1,[CH2-]C(=O)Oc1ccc(N)o1,207.1
CC(=O)Oc1ccc([NH])o1,CC(=O)Oc1ccc([NH-])o1,137.6
[NH]Cc1ccnc(Br)c1,[NH-]Cc1ccnc(Br)c1,143.1